# Calculated geometry (isolated molecules, Å, at the energy minimum)

31
C16H10N4S
C -2.18 -1.93 -0.82
H -1.54 -2.30 1.22
C 1.92 1.77 1.34
H -0.05 -1.32 -3.41
H -3.93 -2.26 0.41
C 0.12 -1.97 -0.07
H 1.92 5.13 0.97
N -2.61 -1.48 -3.17
H 0.70 3.11 0.15
N 3.65 2.82 2.70
C 3.25 3.97 2.24
H -5.50 -1.95 -1.51
C 1.52 3.04 0.86
C -3.57 -2.04 -0.59
C 0.56 -1.70 -1.39
C 1.33 0.55 0.96
H 0.51 0.53 0.26
C -3.89 -1.59 -2.91
C -0.36 -1.53 -2.40
S 1.31 -2.23 1.21
C 2.99 1.71 2.26
C -4.43 -1.87 -1.64
H 3.78 4.85 2.60
H 1.62 -1.63 -1.59
C 2.18 4.14 1.31
N 2.89 -0.58 2.40
H -4.57 -1.46 -3.75
C -1.21 -2.09 0.21
C 1.86 -0.59 1.51
C -1.75 -1.65 -2.14
N 3.44 0.54 2.77
SMILES: c1cnc2ccc(Sc3cc4cccnc4nn3)cc2c1